Calculated geometry of C[S@@](=O)c1cccnc1C(N)=O, C7H8N2O2S (isolated molecules, Å, at the energy minimum)

Rotational constants (GHz): 1.111, 0.836, 0.516

20
C[S@@](=O)c1cccnc1C(N)=O C7H8N2O2S
O -1.459 -1.188 2.590
C -0.386 2.444 -0.761
H 1.572 -1.907 0.916
C -0.066 0.177 -0.841
H -1.176 3.281 1.050
C -0.953 1.143 1.160
H -0.316 3.389 -1.281
H 1.000 -1.469 -3.523
H 0.625 0.222 -3.245
C -0.866 2.380 0.542
S -0.769 -1.562 1.329
C 0.955 -1.799 1.801
O 0.449 -2.117 -1.145
H -1.349 1.013 2.159
H 0.974 -2.708 2.397
N -0.000 1.368 -1.445
H 1.242 -0.945 2.411
C 0.378 -1.006 -1.648
N 0.673 -0.731 -2.930
C -0.529 0.015 0.466